# Reaction enthalpies from bond strengths, computed (isolated molecules, 298.15 K, bond dissociation enthalpies in kJ/mol, ±2 kJ/mol)

CC(=O)CC1NC1NC(C)=O + Br → CC(=O)Br + CC(=O)CC1NC1N: ΔH 54.1 kJ/mol
  broken: C-N in CC(=O)CC1NC1NC(C)=O 382.9, Br-H in Br 364.7
  formed: C-Br in CC(=O)Br 290.0, N-H in CC(=O)CC1NC1N 403.5

CC(=O)NC1NC1C + C → CC + CC1NC1NC=O: ΔH 37.2 kJ/mol
  broken: C-C in CC(=O)NC1NC1C 369.9, C-H in C 438.0
  formed: C-C in CC 376.5, C-H in CC1NC1NC=O 394.2